Reaction thermochemistry (calculated, isolated molecules, 298.15 K, machine-learned potential, ±0.7 kcal/mol)

reaction,heat of reaction (kcal/mol),ΔG (kcal/mol),log10 K
Fc1ccc2cnc(CC3(Cl)CCCCC3)cc2c1 + nitric acid (O[N+](=O)[O-]) -> O=[N+]([O-])c1c(F)ccc2cnc(CC3(Cl)CCCCC3)cc12 + water (O),-20.3,-18.7,13.7
CC(=O)Cc1cccc(CCl)c1 + hydrogen ([H][H]) -> CC(O)Cc1cccc(CCl)c1,-15.3,-6.0,4.4
CC1CCC(CNc2cc(Br)cc(S(C)(=O)=O)c2)CC1 + chlorine (ClCl) -> CC1CCC(CNc2cc(Br)cc(S(=O)(=O)CCl)c2)CC1 + hydrogen chloride (Cl),-22.3,-21.8,16.0
COCCO[SiH2]N(C)C + methane (C) -> CCOC + CO[SiH2]N(C)C,5.9,2.4,-1.8
CC(=O)OCC(N)CC(C)(C)C + methane (C) -> ethane (CC) + CC(=O)OCC(N)CC(C)C,3.0,1.2,-0.9
CC(=O)OCC(Br)CO + methane (C) -> CC(Br)CO + methyl acetate (COC(C)=O),5.4,2.1,-1.6
Nc1nc(=O)[nH]cc1-c1ccc(F)cc1 + chlorine (ClCl) -> Nc1nc(=O)[nH]c(Cl)c1-c1ccc(F)cc1 + hydrogen chloride (Cl),-28.0,-27.6,20.2
NCCOC(=O)NCS + chlorine (ClCl) -> NCCOC(=O)NC(S)Cl + hydrogen chloride (Cl),-26.4,-25.6,18.8
CON1CCC(O)CC1=O + chlorine (ClCl) -> O=C1CC(O)CCN1OCCl + hydrogen chloride (Cl),-32.2,-31.6,23.1
CC(C)(Cl)c1c(NC(=O)c2ccnnn2)ccc2c1CCCC2 + chlorine (ClCl) -> CC(C)(Cl)c1c2c(cc(Cl)c1NC(=O)c1ccnnn1)CCCC2 + hydrogen chloride (Cl),-28.6,-27.7,20.3
CS(=O)(=O)N1CCN(C#N)CC1 + water (O) -> CS(=O)(=O)N1CCN(C(N)=O)CC1,-30.3,-18.6,13.6